Calculated deprotonation enthalpies (gas phase, 298.15 K, from a machine-learned potential, ±0.5 kcal/mol)

CC(C)(C)c1ccc(S(C)(=O)=O)[nH]1

ion formed: atom | deprotonation enthalpy (kcal/mol)
CC(C)(C)c1ccc(S(C)(=O)=O)[n-]1: N | 337.0
[CH2-]S(=O)(=O)c1ccc(C(C)(C)C)[nH]1: C | 364.5

NC(=O)C1CCCCC1Cl

[NH-]C(=O)C1CCCCC1Cl: N | 353.2